# Enthalpies of isomers of C7H10O3, computed (isolated molecules, 298.15 K, ±0.5 kcal/mol)

isomer	relative enthalpy (kcal/mol)
COC(=O)[C@@H]1C[C@H]1C(C)=O	0.0
COC(=O)[C@@]12CCO[C@@H]1C2	14.1
COc1ccc(CCO)o1	18.1
CCO[C@@H]1CC1(C=O)C=O	29.4
COCc1ccc(OC)o1	30.1